# Enthalpies of isomers (computed, isolated molecules, 298.15 K)

## C8H14N2O3 (±0.6 kcal/mol)

isomer,relative enthalpy (kcal/mol)
CC(=O)O[C@H]1CCN(CN)C(=O)C1,0.0
CN(C)N1CC[C@H](C(=O)O)CC1=O,23.7
CC(C)[C@H]1CCN([N+](=O)[O-])C(=O)C1,87.2

## C18H31N3OS (±0.3 kcal/mol)

isomer,relative enthalpy (kcal/mol)
CC[C@H]1OC[C@@](C)(NC)[C@H]2CNCC[C@H]2[C@@H]1CNc1ccsc1,0.0
CC[C@H]1OC[C@@](C)(NC)[C@H]2CNCC[C@H]2[C@H]1CNc1ccsc1,4.9
CC[C@H]1OC[C@](C)(NC)[C@@H]2CNCC[C@@H]2[C@@H]1CNc1ccsc1,5.1
CC[C@H]1OC[C@](C)(NC)[C@H]2CNCC[C@@H]2[C@H]1CNc1ccsc1,5.1

## C11H14O4 (±0.7 kcal/mol)

isomer,relative enthalpy (kcal/mol)
Cc1ccc([C@H](O)[C@H](O)CC(=O)O)cc1,0.0
Cc1ccc(C[C@H](O)[C@@H](O)C(=O)O)cc1,1.6
CC(=O)C[C@H](O)[C@H](O)Oc1ccccc1,20.3
COc1ccc(COC(=O)CCO)cc1,24.6
COCC[C@H](Oc1ccccc1)C(=O)O,27.6
CC(=O)[C@H](O)[C@@H](O)COc1ccccc1,28.0
CC(=O)CCC(=O)C[C@H](O)c1ccco1,32.8
COc1ccc([C@H](O)CC(=O)CO)cc1,33.0
CO[C@H](O)CC(=O)COc1ccccc1,37.2
O[C@H](C[C@@H]1CO1)[C@H](O)Oc1ccccc1,51.2
C[C@H](Cc1ccco1)OC(=O)C[C@H]1CO1,52.1
O[C@@H]([C@H]1CO1)[C@H](O)COc1ccccc1,58.1

## C6H8N2O5 (±0.2 kcal/mol)

isomer,relative enthalpy (kcal/mol)
CC(=O)OCC(=O)O/N=C/C(N)=O,0.0
CC(=O)OCC(=O)O/N=C\C(N)=O,2.7

## C18H23ClN2O3 (±1 kcal/mol)

isomer,relative enthalpy (kcal/mol)
CCO[C@H]1CCO[C@@H]1OCc1cc(Cl)cc2ncc(N)c(CC)c12,0.0
CN[C@]1([C@H](O)c2ccc3c(c2Cl)OC[C@H](C#N)C3)CCC[C@@H]1CO,3.0

## C4H5BBrNO4 (±0.2 kcal/mol)

isomer,relative enthalpy (kcal/mol)
O=C1NC(=O)[C@H](B(O)O)[C@H]1Br,0.0
O=C1NC(=O)[C@@H](B(O)O)[C@H]1Br,0.8

## C11H19NO (±0.2 kcal/mol)

isomer,relative enthalpy (kcal/mol)
C=C[C@H](OC/C=C/N(C)C)C1CC1,0.0
C=C[C@H](OC/C=C\N(C)C)C1CC1,3.8

## C7H12O2S (±0.2 kcal/mol)

isomer,relative enthalpy (kcal/mol)
C=C[C@H](O)S/C=C\CCO,0.0
C=C[C@H](O)S/C=C/CCO,0.5